Computed geometry (isolated molecules, Å, at the energy minimum)

45
C21H21N3
H -4.1246 -0.0645 0.8657
N -1.5630 0.7989 -4.8889
H 3.1716 1.8540 -2.8273
C -1.2283 0.3245 1.3167
H -2.3028 0.9681 3.0507
C -3.5402 -0.2702 1.7611
C 2.0195 -0.2588 2.7751
C 2.6396 1.0046 2.8886
H -4.2375 -0.3343 2.5945
H -2.8211 1.8104 1.5926
H 1.7323 -0.7906 3.6739
H 3.4600 2.6691 1.8324
C 2.1408 -0.1330 0.3638
C -1.2438 -1.1745 1.7429
H 2.0859 -0.3777 -3.0310
N -0.7670 -0.7097 -3.4791
C 1.0141 -2.1435 1.4909
H 3.5875 2.8178 -0.5969
C 2.2866 0.0392 -2.0547
H -2.9929 -2.3497 2.2791
C 1.9223 -0.6620 -0.9338
H -1.8003 1.2420 -5.7563
H 1.4483 -1.6258 -1.0523
C 2.9922 1.6956 1.7610
H 1.5378 -2.8450 0.8403
C 2.8920 1.3075 -1.9373
H 2.8265 1.4239 3.8675
H -0.4367 -1.9247 0.0494
H -2.2974 2.2304 -3.4591
C 2.7560 1.1437 0.4767
C 1.7549 -0.8267 1.5513
C -2.5045 0.8461 1.9847
H -0.6354 -0.9998 -5.5795
C -1.8092 1.2902 -3.6331
C -0.9385 -0.3998 -4.7393
N -0.3757 -2.0987 1.0460
C -1.3116 0.3481 -2.7690
C -2.7205 -1.5633 1.5780
H -2.8530 -1.9670 0.5744
C 3.1224 1.8456 -0.6978
H -0.9706 -1.1989 2.8023
C -1.2882 0.4132 -0.1398
H 1.0243 -2.5780 2.4926
C -1.3165 0.3839 -1.3487
H -0.3354 0.8393 1.6722
SMILES: C(#C[C@H]1CCC[C@H]1NCc1cccc2ccccc12)c1c[nH]cn1